## Computed vibrations (isolated molecules, harmonic)

### C=COc1cc(O[C@@H]2C[C@@H]3CNCS[C@@H]3C2)nc(C(=O)OC)c1, C16H20N2O4S

Harmonic vibrations (cm^-1): 15, 25, 33, 43, 60, 65, 76, 108, 115, 146, 161, 165, 196, 210, 214, 252, 270, 275, 295, 305, 323, 356, 360, 375, 418, 444, 454, 490, 542, 554, 574, 598, 648, 657, 668, 686, 698, 735, 741, 756, 793, 797, 803, 834, 863, 865, 880, 889, 898, 905, 911, 954, 970, 981, 988, 1003, 1006, 1026, 1048, 1059, 1071, 1080, 1107, 1137, 1149, 1172, 1178, 1182, 1185, 1210, 1216, 1222, 1242, 1248, 1273, 1289, 1294, 1308, 1318, 1324, 1333, 1337, 1343, 1356, 1382, 1393, 1405, 1429, 1432, 1467, 1471, 1479, 1481, 1485, 1488, 1490, 1496, 1500, 1507, 1624, 1649, 1702, 1776, 2997, 3030, 3048, 3051, 3059, 3064, 3065, 3083, 3089, 3115, 3123, 3129, 3147, 3172, 3180, 3186, 3230, 3237, 3278, 3527
Zero-point energy: 9.523 eV
Entropy at 298.15 K (vibrations below 60 cm^-1 counted as 60): 643.5 J/(mol K)
Rotational constants (GHz): 0.286, 0.145, 0.107

### C=COc1cc(O[C@@H]2C[C@H]3CNCS[C@H]3C2)nc(C(=O)OC)c1, C16H20N2O4S

Harmonic vibrations (cm^-1): 16, 28, 32, 41, 54, 64, 86, 111, 125, 143, 160, 169, 190, 205, 214, 235, 259, 271, 314, 319, 321, 353, 369, 388, 408, 422, 447, 492, 529, 544, 558, 598, 598, 666, 670, 686, 696, 736, 743, 784, 788, 796, 802, 862, 864, 888, 889, 889, 894, 906, 917, 951, 972, 975, 981, 1001, 1004, 1032, 1043, 1058, 1063, 1086, 1126, 1139, 1152, 1156, 1179, 1185, 1187, 1206, 1211, 1224, 1230, 1260, 1276, 1280, 1294, 1310, 1313, 1320, 1328, 1336, 1347, 1353, 1375, 1398, 1407, 1426, 1430, 1466, 1473, 1478, 1481, 1488, 1494, 1496, 1496, 1504, 1509, 1626, 1646, 1702, 1802, 3027, 3048, 3051, 3058, 3061, 3066, 3078, 3083, 3093, 3110, 3125, 3129, 3148, 3172, 3180, 3186, 3230, 3246, 3278, 3511
Zero-point energy: 9.528 eV
Entropy at 298.15 K (vibrations below 60 cm^-1 counted as 60): 643.5 J/(mol K)
Rotational constants (GHz): 0.330, 0.121, 0.096

### C=COc1ccc(C(=O)O[C@@H]2C[C@@H](O)[C@@H]2C)nn1, C12H14N2O4

Harmonic vibrations (cm^-1): 22, 30, 39, 48, 67, 81, 101, 129, 172, 213, 230, 237, 247, 264, 284, 312, 329, 352, 403, 419, 471, 490, 505, 538, 581, 643, 693, 701, 708, 737, 794, 811, 826, 862, 870, 874, 883, 912, 939, 985, 986, 990, 1014, 1019, 1051, 1073, 1112, 1124, 1129, 1164, 1168, 1173, 1190, 1210, 1210, 1252, 1268, 1285, 1319, 1320, 1326, 1340, 1369, 1378, 1405, 1416, 1428, 1439, 1479, 1485, 1501, 1511, 1601, 1633, 1699, 1768, 3038, 3042, 3065, 3079, 3111, 3126, 3135, 3149, 3177, 3217, 3230, 3251, 3280, 3849
Zero-point energy: 6.843 eV
Entropy at 298.15 K (vibrations below 60 cm^-1 counted as 60): 564.0 J/(mol K)
Rotational constants (GHz): 1.017, 0.168, 0.155

### C=COc1ccc(C(=O)O[C@@H]2C[C@H](O)[C@@H]2C)nn1, C12H14N2O4

Harmonic vibrations (cm^-1): 22, 36, 38, 51, 70, 88, 110, 131, 172, 207, 238, 246, 262, 274, 307, 345, 394, 405, 424, 462, 486, 497, 514, 544, 600, 643, 698, 708, 718, 736, 807, 819, 829, 858, 870, 874, 885, 908, 915, 970, 986, 988, 1008, 1012, 1041, 1052, 1072, 1116, 1143, 1164, 1169, 1172, 1184, 1203, 1213, 1256, 1268, 1291, 1315, 1319, 1329, 1339, 1368, 1370, 1402, 1419, 1427, 1447, 1469, 1484, 1499, 1509, 1601, 1633, 1699, 1778, 3043, 3060, 3078, 3111, 3118, 3126, 3133, 3146, 3177, 3216, 3229, 3250, 3281, 3772
Zero-point energy: 6.859 eV
Entropy at 298.15 K (vibrations below 60 cm^-1 counted as 60): 555.5 J/(mol K)
Rotational constants (GHz): 0.908, 0.201, 0.178

### C=COc1ccc(C(=O)O[C@@H]2C[C@H](O)[C@H]2C)nn1, C12H14N2O4

Harmonic vibrations (cm^-1): 23, 30, 40, 53, 62, 66, 108, 134, 156, 182, 204, 226, 235, 257, 299, 303, 337, 378, 403, 436, 475, 480, 498, 538, 556, 608, 643, 699, 709, 736, 812, 816, 823, 844, 874, 883, 884, 914, 940, 986, 988, 1014, 1037, 1050, 1052, 1084, 1114, 1135, 1144, 1161, 1167, 1177, 1183, 1210, 1222, 1226, 1268, 1276, 1318, 1318, 1327, 1342, 1376, 1391, 1413, 1419, 1427, 1450, 1484, 1495, 1503, 1508, 1601, 1633, 1699, 1766, 3025, 3034, 3068, 3077, 3088, 3110, 3118, 3154, 3177, 3217, 3230, 3250, 3281, 3847
Zero-point energy: 6.838 eV
Entropy at 298.15 K (vibrations below 60 cm^-1 counted as 60): 569.5 J/(mol K)
Rotational constants (GHz): 1.081, 0.152, 0.142